# Computed enthalpies of isomers of C14H16FN5O (isolated molecules, 298.15 K, machine-learned potential, ±0.3 kcal/mol)

{"isomer": "NNc1cccc2nc(C(=O)N[C@@H]3CCC[C@H]3F)cnc12", "relative_enthalpy_kcal_per_mol": 1.0}
{"isomer": "NNc1cccc2nc(C(=O)N[C@@H]3CCC[C@@H]3F)cnc12", "relative_enthalpy_kcal_per_mol": 0.0}